# Electron affinities of radicals, calculated (gas phase, 298.15 K, ±0.03 eV)

radical,anion,electron affinity (eV)
Cn1nnnc1[S],Cn1nnnc1[S-],3.284
FC#CC1CCCCC2CCNC2(C(F)F)[N]1,FC#CC1CCCCC2CCNC2(C(F)F)[N-]1,1.740
FC(F)(CCC1CCCC2CCCC21)C1=NN=N[N]1,FC(F)(CCC1CCCC2CCCC21)c1nnn[n-]1,4.613